Calculated positions (Å), molecules relaxed and distorted. Atoms in the order of the SMILES, hydrogens last

CCCC[C@@H](Br)Cc1ccccc1:

Relaxed:
atom  x (Å)   y (Å)   z (Å)
C1    -2.387  -0.870  0.908
C2    -2.420  -1.623  -0.416
C3    -2.117  -0.744  -1.626
C4    -0.770  -0.031  -1.566
C5    0.431   -0.936  -1.379
Br6   0.605   -2.141  -2.921
C7    1.743   -0.177  -1.208
C8    1.753   0.582   0.094
C9    1.589   1.966   0.129
C10   1.558   2.649   1.341
C11   1.688   1.952   2.536
C12   1.854   0.571   2.513
C13   1.887   -0.106  1.300
H14   -1.386  -0.505  1.145
H15   -3.053  -0.007  0.879
H16   -2.705  -1.510  1.730
H17   -3.408  -2.066  -0.555
H18   -1.722  -2.463  -0.383
H19   -2.162  -1.350  -2.532
H20   -2.897  0.016   -1.717
H21   -0.621  0.556   -2.476
H22   -0.764  0.675   -0.732
H23   0.288   -1.614  -0.540
H24   1.873   0.506   -2.049
H25   2.569   -0.887  -1.231
H26   1.484   2.512   -0.800
H27   1.434   3.722   1.350
H28   1.665   2.480   3.479
H29   1.963   0.023   3.439
H30   2.025   -1.181  1.288

0.349 eV higher:
atom  x (Å)   y (Å)   z (Å)
C1    -2.377  -0.867  0.916
C2    -2.384  -1.583  -0.422
C3    -2.132  -0.742  -1.618
C4    -0.764  -0.051  -1.569
C5    0.448   -0.923  -1.410
Br6   0.580   -2.149  -2.926
C7    1.734   -0.178  -1.202
C8    1.755   0.590   0.101
C9    1.583   1.955   0.127
C10   1.563   2.641   1.357
C11   1.704   1.955   2.563
C12   1.851   0.562   2.488
C13   1.881   -0.090  1.306
H14   -1.383  -0.499  1.123
H15   -3.054  -0.021  0.894
H16   -2.694  -1.494  1.721
H17   -3.403  -2.060  -0.550
H18   -1.771  -2.483  -0.381
H19   -2.147  -1.329  -2.467
H20   -2.907  0.021   -1.713
H21   -0.612  0.562   -2.466
H22   -0.738  0.671   -0.737
H23   0.302   -1.627  -0.563
H24   1.910   0.476   -2.061
H25   2.602   -0.881  -1.209
H26   1.476   2.543   -0.804
H27   1.459   3.710   1.346
H28   1.653   2.486   3.483
H29   1.961   0.003   3.438
H30   2.005   -1.191  1.273

NCC1=CCC[C@@H]1CO:

Relaxed:
atom  x (Å)   y (Å)   z (Å)
N1    1.135   2.246   0.340
C2    1.270   1.292   -0.775
C3    0.236   0.214   -0.676
C4    -0.864  0.150   -1.432
C5    -1.726  -1.032  -1.094
C6    -0.795  -1.887  -0.214
C7    0.290   -0.928  0.321
C8    -0.006  -0.503  1.761
O9    1.009   0.278   2.345
H10   1.885   2.925   0.318
H11   0.268   2.760   0.242
H12   1.187   1.779   -1.751
H13   2.267   0.854   -0.705
H14   -1.120  0.876   -2.194
H15   -2.068  -1.569  -1.979
H16   -2.622  -0.713  -0.554
H17   -0.326  -2.655  -0.829
H18   -1.326  -2.393  0.591
H19   1.277   -1.397  0.323
H20   -0.975  0.014   1.787
H21   -0.097  -1.399  2.374
H22   1.098   1.083   1.804

1.286 eV higher:
atom  x (Å)   y (Å)   z (Å)
N1    1.146   2.245   0.325
C2    1.247   1.268   -0.729
C3    0.186   0.291   -0.737
C4    -0.908  0.224   -1.448
C5    -1.782  -1.016  -1.077
C6    -0.796  -1.825  -0.216
C7    0.263   -0.887  0.304
C8    -0.011  -0.518  1.764
O9    0.933   0.218   2.333
H10   1.907   2.863   0.363
H11   0.217   2.808   0.169
H12   1.192   1.764   -1.793
H13   2.215   0.799   -0.633
H14   -1.135  0.850   -2.220
H15   -2.077  -1.504  -1.975
H16   -2.528  -0.702  -0.494
H17   -0.401  -2.623  -0.828
H18   -1.332  -2.337  0.558
H19   1.272   -1.435  0.330
H20   -0.917  -0.008  1.787
H21   -0.123  -1.463  2.359
H22   1.137   1.121   1.876